Computed heats of reaction (isolated molecules, 298.15 K, ±0.9 kcal/mol):

reaction: type, reaction enthalpy (kcal/mol)
- CC1CC1 + CCc1cccc(C(=O)NC)c1 ⇌ CCc1cccc(C(=O)NCC2CC2)c1 + C: reverse of the exchange of groups with methane, -5.0
- CCc1cc(Cl)cc(C(=O)NCC2CC2)c1 + Cl ⇌ CCc1cccc(C(=O)NCC2CC2)c1 + ClCl: reverse of the chlorination of the aromatic ring, 29.4
- CCc1cc(C(=O)NCC2CC2)ccc1Cl + Cl ⇌ CCc1cccc(C(=O)NCC2CC2)c1 + ClCl: reverse of the chlorination of the aromatic ring, 29.9
- O=C(NCC1CC1)c1cccc(CCCl)c1 + Cl ⇌ CCc1cccc(C(=O)NCC2CC2)c1 + ClCl: reverse of the chlorination of a saturated carbon, 28.7
- CCc1cccc(C(=O)O)c1 + NCC1CC1 ⇌ CCc1cccc(C(=O)NCC2CC2)c1 + O: reverse of the hydrolysis of the C(=O)-N bond, -5.6
- CCc1cccc(C(=O)NCC(C)C)c1 ⇌ CCc1cccc(C(=O)NCC2CC2)c1 + [H][H]: reverse of the opening of the three-membered ring with hydrogen, 38.1
- CCc1ccc([N+](=O)[O-])c(C(=O)NCC2CC2)c1 + O ⇌ CCc1cccc(C(=O)NCC2CC2)c1 + O[N+](=O)[O-]: reverse of the nitration of the aromatic ring with nitric acid, 26.0
- CC(Cl)c1cccc(C(=O)NCC2CC2)c1 + Cl ⇌ CCc1cccc(C(=O)NCC2CC2)c1 + ClCl: reverse of the chlorination of a saturated carbon, 30.3
- CCN + CCc1cccc(C(=O)NC)c1 ⇌ CCc1cccc(C(=O)NCCN)c1 + C: reverse of the exchange of groups with methane, -6.3
- CCc1cc(C(=O)NCCN)ccc1Cl + Cl ⇌ CCc1cccc(C(=O)NCCN)c1 + ClCl: reverse of the chlorination of the aromatic ring, 30.1
- NCCNC(=O)c1cccc(CCCl)c1 + Cl ⇌ CCc1cccc(C(=O)NCCN)c1 + ClCl: reverse of the chlorination of a saturated carbon, 29.1
- CCc1cc(Cl)cc(C(=O)NCCN)c1 + Cl ⇌ CCc1cccc(C(=O)NCCN)c1 + ClCl: reverse of the chlorination of the aromatic ring, 29.8
- CC(Cl)c1cccc(C(=O)NCCN)c1 + Cl ⇌ CCc1cccc(C(=O)NCCN)c1 + ClCl: reverse of the chlorination of a saturated carbon, 30.0
- CCc1ccc([N+](=O)[O-])c(C(=O)NCCN)c1 + O ⇌ CCc1cccc(C(=O)NCCN)c1 + O[N+](=O)[O-]: reverse of the nitration of the aromatic ring with nitric acid, 25.3
- CCc1cc(C(=O)NCCN)cc([N+](=O)[O-])c1 + O ⇌ CCc1cccc(C(=O)NCCN)c1 + O[N+](=O)[O-]: reverse of the nitration of the aromatic ring with nitric acid, 31.3
- CCc1cccc(C(=O)O)c1 + NCCN ⇌ CCc1cccc(C(=O)NCCN)c1 + O: reverse of the hydrolysis of the C(=O)-N bond, -6.4
- CCc1cccc(C(=O)NCN(C)C)c1Cl + Cl ⇌ CCc1cccc(C(=O)NCN(C)C)c1 + ClCl: reverse of the chlorination of the aromatic ring, 26.6
- CCc1cccc(C(=O)O)c1 + CN(C)CN ⇌ CCc1cccc(C(=O)NCN(C)C)c1 + O: reverse of the hydrolysis of the C(=O)-N bond, -5.3
- CCc1cccc(C(=O)NCN(C)CCl)c1 + Cl ⇌ CCc1cccc(C(=O)NCN(C)C)c1 + ClCl: reverse of the chlorination of a saturated carbon, 35.0
- CC + Cc1cccc(C(=O)NCN(C)C)c1 ⇌ CCc1cccc(C(=O)NCN(C)C)c1 + C: reverse of the exchange of groups with methane, -2.7
- CCc1cc(C(=O)NCN(C)C)ccc1Cl + Cl ⇌ CCc1cccc(C(=O)NCN(C)C)c1 + ClCl: reverse of the chlorination of the aromatic ring, 29.7
- CCc1cc(C(=O)NCN(C)C)ccc1[N+](=O)[O-] + O ⇌ CCc1cccc(C(=O)NCN(C)C)c1 + O[N+](=O)[O-]: reverse of the nitration of the aromatic ring with nitric acid, 27.6
- CCc1cc(C(=O)NCN(C)C)cc([N+](=O)[O-])c1 + O ⇌ CCc1cccc(C(=O)NCN(C)C)c1 + O[N+](=O)[O-]: reverse of the nitration of the aromatic ring with nitric acid, 29.8
- CN(C)CNC(=O)c1cccc(CCCl)c1 + Cl ⇌ CCc1cccc(C(=O)NCN(C)C)c1 + ClCl: reverse of the chlorination of a saturated carbon, 28.4
- CCc1cccc(C(=O)NC(N)Cl)c1 + Cl ⇌ CCc1cccc(C(=O)NCN)c1 + ClCl: reverse of the chlorination of a saturated carbon, 30.7
- CCc1cccc(C(=O)NCN)c1Cl + Cl ⇌ CCc1cccc(C(=O)NCN)c1 + ClCl: reverse of the chlorination of the aromatic ring, 26.8
- CCc1ccc(Cl)c(C(=O)NCN)c1 + Cl ⇌ CCc1cccc(C(=O)NCN)c1 + ClCl: reverse of the chlorination of the aromatic ring, 27.0
- CCc1cccc(C)c1 + NCNC=O ⇌ CCc1cccc(C(=O)NCN)c1 + C: reverse of the exchange of groups with methane, -9.0
- CCc1ccc([N+](=O)[O-])c(C(=O)NCN)c1 + O ⇌ CCc1cccc(C(=O)NCN)c1 + O[N+](=O)[O-]: reverse of the nitration of the aromatic ring with nitric acid, 25.8
- CC + Cc1cccc(C(=O)NCN)c1 ⇌ CCc1cccc(C(=O)NCN)c1 + C: reverse of the exchange of groups with methane, -2.7
- CCc1cccc(C(=O)O)c1 + NCN ⇌ CCc1cccc(C(=O)NCN)c1 + O: reverse of the hydrolysis of the C(=O)-N bond, -5.8
- CCc1cc(C(=O)NCN)cc([N+](=O)[O-])c1 + O ⇌ CCc1cccc(C(=O)NCN)c1 + O[N+](=O)[O-]: reverse of the nitration of the aromatic ring with nitric acid, 29.4
- CCc1cccc(C(=O)NCNC(C)=O)c1[N+](=O)[O-] + O ⇌ CCc1cccc(C(=O)NCNC(C)=O)c1 + O[N+](=O)[O-]: reverse of the nitration of the aromatic ring with nitric acid, 25.8
- CC(=O)NCNC=O + CCc1cccc(C)c1 ⇌ CCc1cccc(C(=O)NCNC(C)=O)c1 + C: reverse of the exchange of groups with methane, -9.5
- CC(=O)NCNC(=O)c1cccc(C(C)Cl)c1 + Cl ⇌ CCc1cccc(C(=O)NCNC(C)=O)c1 + ClCl: reverse of the chlorination of a saturated carbon, 29.8
- CC(=O)O + CCc1cccc(C(=O)NCN)c1 ⇌ CCc1cccc(C(=O)NCNC(C)=O)c1 + O: reverse of the hydrolysis of the C(=O)-N bond, -6.7
- CCc1cc(C(=O)NCNC(C)=O)ccc1[N+](=O)[O-] + O ⇌ CCc1cccc(C(=O)NCNC(C)=O)c1 + O[N+](=O)[O-]: reverse of the nitration of the aromatic ring with nitric acid, 26.4
- CCc1cccc(C(=O)NC(Cl)NC(C)=O)c1 + Cl ⇌ CCc1cccc(C(=O)NCNC(C)=O)c1 + ClCl: reverse of the chlorination of a saturated carbon, 27.8
- CC + CC(=O)NCNC(=O)c1cccc(C)c1 ⇌ CCc1cccc(C(=O)NCNC(C)=O)c1 + C: reverse of the exchange of groups with methane, -2.7
- CCc1cccc(C(=O)NC(O)Cl)c1 + Cl ⇌ CCc1cccc(C(=O)NCO)c1 + ClCl: reverse of the chlorination of a saturated carbon, 31.3
- CCc1ccc(Cl)c(C(=O)NCO)c1 + Cl ⇌ CCc1cccc(C(=O)NCO)c1 + ClCl: reverse of the chlorination of the aromatic ring, 26.6
- CCc1ccc([N+](=O)[O-])c(C(=O)NCO)c1 + O ⇌ CCc1cccc(C(=O)NCO)c1 + O[N+](=O)[O-]: reverse of the nitration of the aromatic ring with nitric acid, 24.8
- CCc1cccc(C(=O)NC=O)c1 + [H][H] ⇌ CCc1cccc(C(=O)NCO)c1: reverse of the loss of hydrogen from the alcohol, -10.7
- CC + Cc1cccc(C(=O)NCO)c1 ⇌ CCc1cccc(C(=O)NCO)c1 + C: reverse of the exchange of groups with methane, -2.7
- CCc1cc(C(=O)NCO)cc([N+](=O)[O-])c1 + O ⇌ CCc1cccc(C(=O)NCO)c1 + O[N+](=O)[O-]: reverse of the nitration of the aromatic ring with nitric acid, 30.1
- CC(Cl)c1cccc(C(=O)NCO)c1 + Cl ⇌ CCc1cccc(C(=O)NCO)c1 + ClCl: reverse of the chlorination of a saturated carbon, 30.0
- CCc1cccc(C(=O)NCO)c1Cl + Cl ⇌ CCc1cccc(C(=O)NCO)c1 + ClCl: reverse of the chlorination of the aromatic ring, 26.3